Geometry and vibrations (calculated, isolated molecules, Å, at the energy minimum)

CC(C)(C)[C@@H]1CCCC[C@H]1Br, C10H19Br:

Frequencies (harmonic, cm-1): 60, 88, 148, 151, 214, 238, 262, 276, 295, 319, 331, 350, 359, 399, 422, 446, 462, 486, 553, 702, 758, 815, 861, 876, 911, 944, 949, 951, 960, 966, 1020, 1036, 1046, 1070, 1088, 1116, 1122, 1139, 1199, 1229, 1236, 1258, 1269, 1292, 1296, 1326, 1342, 1364, 1373, 1378, 1392, 1397, 1404, 1404, 1432, 1484, 1490, 1490, 1494, 1496, 1502, 1509, 1512, 1523, 1532, 3002, 3015, 3022, 3025, 3026, 3027, 3032, 3038, 3076, 3083, 3088, 3092, 3095, 3102, 3104, 3114, 3116, 3122, 3167
Zero-point energy: 718.7 kJ/mol
Entropy at 298.15 K (vibrations below 60 cm^-1 counted as 60): 451.2 J/(mol K)
Rotational constants (GHz): 0.854, 0.735, 0.444

30
CC(C)(C)[C@@H]1CCCC[C@H]1Br
H -0.6358 1.3603 -1.1305
H 0.9616 0.6234 -3.0377
H -0.4215 -2.2319 1.9697
H 2.6956 -0.7776 -0.9486
C 0.2264 1.3396 -0.4550
H -0.2718 -1.1260 -1.5284
H -0.6915 1.5135 2.3160
H 0.1395 -0.8364 2.8888
C -0.9945 -0.2900 1.1218
C 0.5778 -1.0588 -0.8501
H 0.0622 2.1168 0.2865
C -2.1407 -0.8654 0.2889
H -2.2867 0.7829 2.4647
H 1.3808 2.6622 -1.6956
C 1.8455 -0.7479 -1.6348
H -1.5601 -1.3030 2.9403
C -0.6851 -1.2310 2.2921
H 1.1429 -0.0174 0.9291
C 0.2811 -0.0324 0.2510
H -1.9124 -1.8638 -0.0823
C -1.4880 1.0154 1.7602
H 2.0042 -1.5300 -2.3762
H -1.8883 1.7152 1.0283
C 1.4864 1.6760 -1.2412
H -3.0384 -0.9376 0.9043
C 1.7647 0.6209 -2.2950
H 2.6931 0.8295 -2.8278
H 2.3347 1.7317 -0.5526
H -2.3773 -0.2228 -0.5616
Br 0.7953 -2.9156 -0.2244

CC(C)(C)[C@@H]1CCCC[C@@H]1C#N, C11H19N:

Frequencies (harmonic, cm-1): 49, 102, 136, 146, 208, 229, 262, 270, 282, 298, 325, 337, 359, 382, 405, 426, 450, 477, 530, 618, 666, 758, 806, 823, 865, 892, 924, 940, 949, 953, 962, 968, 1033, 1041, 1055, 1063, 1091, 1109, 1128, 1160, 1208, 1228, 1258, 1273, 1277, 1305, 1316, 1338, 1341, 1370, 1382, 1392, 1397, 1402, 1408, 1409, 1435, 1487, 1489, 1491, 1495, 1496, 1500, 1509, 1516, 1519, 1528, 2283, 2989, 3019, 3021, 3028, 3035, 3036, 3038, 3040, 3080, 3082, 3087, 3092, 3094, 3096, 3102, 3106, 3108, 3116, 3136
Zero-point energy: 740.7 kJ/mol
Entropy at 298.15 K (vibrations below 60 cm^-1 counted as 60): 449.7 J/(mol K)
Rotational constants (GHz): 1.300, 0.776, 0.637

31
CC(C)(C)[C@@H]1CCCC[C@@H]1C#N
H -0.2713 -1.6355 0.9498
H 1.4062 0.6939 -1.4743
H 1.6257 0.1363 1.9730
C 0.9367 -0.2008 -1.0661
H -0.6502 -2.8872 -2.5987
C 0.0455 1.2452 0.9387
H 0.8723 1.4195 2.9159
H 0.4106 -2.9561 -1.2028
C 0.9641 2.3453 0.4052
H -1.1048 2.6520 2.1137
C 0.6804 0.6303 2.1875
C -0.2562 0.2042 -0.1722
H -2.1938 -1.3796 -1.4037
H -1.7458 2.3942 0.4894
H 0.5755 2.7692 -0.5236
C -0.2875 -2.3134 -1.7455
C 1.9798 -0.9241 -0.3285
C -1.2785 1.9001 1.3433
H -1.8063 -0.7876 0.9617
H 1.2999 -1.3531 -2.8606
H 0.0155 -0.0944 2.6567
C -1.4420 -1.9288 -0.8286
C 0.4512 -1.0756 -2.2354
H -0.9408 0.7074 -0.8673
H -0.2175 -0.4617 -2.8435
H -1.9301 -2.8242 -0.4423
H 1.9755 1.9810 0.2232
N 2.7975 -1.5257 0.2267
C -0.9613 -1.0577 0.3287
H 1.0347 3.1522 1.1350
H -1.9851 1.1746 1.7447

CC(C)(C)[C@@H]1CCCC[C@@H]1C=O, C11H20O:

Frequencies (harmonic, cm-1): 65, 91, 126, 172, 222, 236, 260, 289, 299, 313, 329, 352, 366, 385, 394, 424, 441, 493, 535, 611, 695, 728, 779, 832, 857, 880, 900, 944, 950, 954, 960, 980, 988, 1040, 1047, 1064, 1071, 1113, 1120, 1131, 1153, 1222, 1231, 1255, 1264, 1277, 1296, 1327, 1337, 1340, 1370, 1374, 1390, 1399, 1402, 1406, 1408, 1427, 1437, 1487, 1488, 1490, 1494, 1500, 1508, 1510, 1522, 1524, 1534, 1772, 2907, 2961, 2994, 3014, 3016, 3025, 3030, 3035, 3042, 3064, 3075, 3084, 3096, 3101, 3104, 3106, 3112, 3125, 3130, 3134
Zero-point energy: 770.0 kJ/mol
Entropy at 298.15 K (vibrations below 60 cm^-1 counted as 60): 447.7 J/(mol K)
Rotational constants (GHz): 1.034, 0.983, 0.632

32
CC(C)(C)[C@@H]1CCCC[C@@H]1C=O
H 0.6621 -0.4919 2.1998
H -0.9995 1.7214 -2.3924
H -1.4914 0.9201 1.3610
H -1.7264 -2.3601 0.0425
C -1.3506 1.6801 -1.3438
H 1.2111 -2.3691 0.4697
H -1.5031 -0.5234 -2.3336
C -0.2640 1.5007 -0.3221
C 1.2432 0.3901 1.9240
H -2.1064 -0.6444 0.0931
H -1.0017 -1.3455 1.2819
H 2.1021 0.4189 2.5965
H -1.1240 -2.2324 -2.3028
H 0.0779 -1.0832 -2.8938
C -0.7600 1.6841 1.1097
C 0.6029 0.2339 -0.5632
C 0.3986 1.6463 2.1000
H -1.2851 2.6376 1.1758
C 0.8569 -2.2828 -0.5571
C -0.1405 -1.1334 -0.7239
H 1.0373 2.5207 1.9384
H 0.3746 -3.2246 -0.8211
H 1.7236 -2.1560 -1.2085
C -0.7033 -1.2379 -2.1477
H 2.3944 -0.5771 0.3663
O -2.5257 1.8061 -1.0917
H 1.0965 0.3830 -1.5309
H 2.3335 1.1638 0.2663
C 1.7300 0.2762 0.4836
C -1.3081 -1.3709 0.2382
H 0.0199 1.7172 3.1205
H 0.4250 2.3324 -0.5347

CC(C)(C)[C@@H]1CCCC[C@H]1C=O, C11H20O:

Frequencies (harmonic, cm-1): 36, 82, 110, 144, 205, 249, 265, 275, 285, 294, 302, 327, 367, 376, 385, 407, 444, 474, 508, 551, 569, 763, 810, 863, 865, 910, 930, 942, 948, 953, 960, 998, 1012, 1035, 1043, 1078, 1090, 1101, 1120, 1143, 1167, 1218, 1229, 1257, 1263, 1275, 1294, 1315, 1329, 1344, 1371, 1378, 1385, 1390, 1398, 1404, 1407, 1419, 1434, 1485, 1490, 1491, 1494, 1495, 1502, 1509, 1516, 1521, 1534, 1773, 2896, 2972, 3011, 3017, 3025, 3026, 3028, 3030, 3033, 3063, 3076, 3077, 3083, 3095, 3100, 3102, 3106, 3112, 3120, 3133
Zero-point energy: 768.1 kJ/mol
Entropy at 298.15 K (vibrations below 60 cm^-1 counted as 60): 456.6 J/(mol K)
Rotational constants (GHz): 1.090, 0.859, 0.558

32
CC(C)(C)[C@@H]1CCCC[C@H]1C=O
H -1.2057 -0.5569 -2.2014
C -2.2906 1.2326 0.5450
H 0.6189 1.8495 -0.6454
H 1.9713 1.1251 1.9875
H 3.8999 0.4495 0.6018
C 0.5929 1.4523 0.3741
H -1.8888 -2.0653 -0.3349
H 2.4198 2.4494 0.9268
H 2.9037 -1.5914 -0.4337
H 3.0125 0.8420 -0.8630
H -1.9768 2.2124 0.1893
H -1.0787 1.1927 -1.9743
H 2.2580 -1.2956 1.1745
H -3.3183 -1.1074 -0.0293
O 0.3555 -3.0600 -1.3520
H -0.0908 -0.2896 1.3992
C 2.9011 0.4862 0.1650
H -3.3575 1.1352 0.3424
C -2.2598 -1.2040 0.2159
C 2.2896 -0.9051 0.1516
C 2.0077 1.4395 0.9399
H 0.2407 -2.7402 0.6288
C -0.0568 0.0617 0.3578
C -1.5305 0.0946 -0.1442
H -2.1827 -1.4149 1.2842
C 0.4282 -2.3374 -0.3863
C 0.8609 -0.8995 -0.4238
H -0.0142 2.1356 0.9641
C -1.6127 0.2959 -1.6581
H 0.9104 -0.5980 -1.4720
H -2.1517 1.2009 1.6278
H -2.6556 0.4099 -1.9574